Geometry (calculated, gas phase, Å, at the energy minimum)

41
C14H20N2O5
C 1.252 -1.034 1.459
H 2.113 -0.246 -3.932
O -1.429 -1.760 -1.639
C -0.263 0.357 2.616
H -2.866 1.794 -0.492
C 2.180 -0.978 -3.131
H 3.222 -1.071 -2.816
H -0.552 2.637 -1.054
O 1.074 -2.631 -1.170
N -1.268 -0.371 -3.396
C -0.803 0.766 1.399
H 1.829 -1.948 -3.481
H 0.108 -2.623 -1.273
H 0.621 -1.006 4.753
O -2.739 1.672 2.404
H -1.198 2.161 -2.612
C -0.567 1.832 -1.784
C -1.224 -0.631 -2.067
H -3.198 0.709 -1.819
H -1.301 -1.174 -3.999
C 1.462 -1.315 -0.929
C -1.732 1.925 1.544
H 3.196 -0.056 3.753
H 1.793 -1.986 3.891
H -0.858 0.470 -3.755
C -2.666 0.799 -0.873
H -3.060 0.048 -0.191
H 2.515 -1.386 -0.638
O 1.380 -0.496 -2.067
H 0.446 1.655 -2.138
H -3.226 2.502 2.495
C 0.713 -0.660 0.225
C 1.389 -0.977 3.980
C 0.768 -0.569 2.669
C -1.151 0.575 -1.129
O -1.578 3.010 1.041
N 2.465 -0.103 4.452
C -0.387 0.222 0.162
H -0.655 0.785 3.530
H 2.116 0.841 4.556
H 2.076 -1.738 1.458

Structure: CO[C@H](O)c1cc(CN)cc(C(=O)O)c1C(C)(C)C(N)=O

24
C12H10N2
H 1.707 1.034 -0.073
H 3.051 -2.324 2.584
H -1.726 -1.293 1.850
N -1.837 0.488 -1.398
C 0.720 0.878 -0.484
C 2.005 -2.094 2.437
C -1.050 1.402 -1.976
C 1.045 -2.626 3.288
H -1.051 -2.750 3.737
H 0.871 2.401 -1.979
H -0.034 3.302 -3.740
H -1.612 3.511 -4.665
C 1.623 -1.269 1.385
H -2.713 1.867 -3.249
C 0.276 -0.970 1.172
H 1.341 -3.267 4.106
C -1.072 3.026 -3.866
C -0.685 -1.518 2.026
N -1.382 -0.254 -0.395
C -0.300 -2.337 3.078
C 0.257 1.636 -1.527
C -1.676 2.127 -3.085
C -0.138 -0.090 0.059
H 2.379 -0.880 0.716

Structure: C=Cc1ccc(-c2ccccc2)nn1

30
C10H18O2
H 2.059 -0.548 1.300
H 1.286 -1.991 1.928
C 0.478 -0.130 2.794
H 2.012 1.237 -4.004
H 2.254 0.578 -1.307
H -1.425 -1.015 2.412
C 0.122 -0.923 0.405
H -0.410 -1.720 -2.050
H 0.938 0.856 2.854
H -2.943 0.856 2.957
H -0.738 0.008 -1.830
H 0.284 -0.447 -4.032
C 0.918 -0.404 -3.143
C 0.060 -0.736 -1.941
H -2.616 1.343 0.069
H -0.436 -1.863 0.320
H -1.744 2.024 2.344
H 0.777 1.719 -2.841
C -2.295 0.584 0.778
C -0.953 -0.031 2.298
C 1.555 0.973 -3.051
H -2.933 -0.296 0.696
H 0.605 -0.625 3.754
C -2.109 1.000 2.275
O 0.875 -0.729 -0.778
H -0.222 1.143 0.695
C -0.791 0.212 0.815
C 1.104 -0.962 1.623
H 1.701 -1.156 -3.256
O 2.586 1.040 -2.084

Structure: OCCCO[C@H]1CC[C@H]2CC[C@@H]21

30
C10H18O2
C -0.666 -1.398 -1.060
C -0.058 -2.175 0.105
H -0.620 2.345 -0.611
H -1.120 0.696 1.559
C 1.436 2.954 -0.492
H 0.879 -2.662 -0.155
H -1.994 -1.571 2.268
C 1.877 2.335 -1.810
H -1.706 0.547 -1.054
H 1.192 4.007 -0.652
H 2.637 2.959 -2.279
H -2.023 -3.189 0.398
C -1.041 -2.059 2.066
H -2.413 -0.664 0.004
O 0.532 0.914 0.346
H -0.671 -4.047 1.143
C 0.215 2.275 0.093
O 2.456 1.054 -1.648
H 2.261 2.906 0.220
H -0.093 2.754 1.029
H 0.932 -1.024 1.809
H -1.280 -2.028 -1.703
H 1.910 0.595 -1.000
C -0.021 -1.176 1.309
H 1.020 2.289 -2.494
H 0.124 -0.963 -1.676
C -0.578 0.137 0.788
C -1.468 -0.279 -0.387
H -0.662 -2.468 2.999
C -1.057 -3.063 0.887

Structure: OCCCO[C@H]1CC[C@@H]2CC[C@@H]21